Effects of one substituent, calculated (isolated molecules, 298.15 K, machine-learned potential, ±0.02 eV)

Addition of bromine to the C=C bond with BrBr:

substituent	molecule	product	reaction enthalpy (eV)
fluoromethyl	C=Cc1cccc(CF)c1	FCc1cccc(C(Br)CBr)c1	-1.149
methylsulfonyl	C=Cc1cccc(S(C)(=O)=O)c1	CS(=O)(=O)c1cccc(C(Br)CBr)c1	-1.131
phenoxy	C=Cc1cccc(Oc2ccccc2)c1	BrCC(Br)c1cccc(Oc2ccccc2)c1	-1.170
4-cyanophenyl	C=Cc1cccc(-c2ccc(C#N)cc2)c1	N#Cc1ccc(-c2cccc(C(Br)CBr)c2)cc1	-1.151
phenyl	C=Cc1cccc(-c2ccccc2)c1	BrCC(Br)c1cccc(-c2ccccc2)c1	-1.162
vinyl	C=Cc1cccc(C=C)c1	C=Cc1cccc(C(Br)CBr)c1	-1.152
methylsulfinyl	C=Cc1cccc(S(C)=O)c1	CS(=O)c1cccc(C(Br)CBr)c1	-1.138
acetamido	C=Cc1cccc(NC(C)=O)c1	CC(=O)Nc1cccc(C(Br)CBr)c1	-1.158
dimethylamino	C=Cc1cccc(N(C)C)c1	CN(C)c1cccc(C(Br)CBr)c1	-1.175
2-hydroxyethyl	C=Cc1cccc(CCO)c1	OCCc1cccc(C(Br)CBr)c1	-1.174
amino	C=Cc1cccc(N)c1	Nc1cccc(C(Br)CBr)c1	-1.162
4-methylphenyl	C=Cc1cccc(-c2ccc(C)cc2)c1	Cc1ccc(-c2cccc(C(Br)CBr)c2)cc1	-1.164

Bond dissociation enthalpy:

substituent	molecule	product	bond dissociation enthalpy (eV)
carbamoyl	CC(CCC(N)=O)C(F)(F)F	[CH2]C(CCC(N)=O)C(F)(F)F + [H]	4.456
methyl	CCCC(C)C(F)(F)F	[CH2]C(CCC)C(F)(F)F + [H]	4.442
methylsulfonyl	CC(CCS(C)(=O)=O)C(F)(F)F	[CH2]C(CCS(C)(=O)=O)C(F)(F)F + [H]	4.442
ethynyl	C#CCCC(C)C(F)(F)F	C#CCCC([CH2])C(F)(F)F + [H]	4.451
acetoxy	CC(=O)OCCC(C)C(F)(F)F	[CH2]C(CCOC(C)=O)C(F)(F)F + [H]	4.456
phenyl	CC(CCc1ccccc1)C(F)(F)F	[CH2]C(CCc1ccccc1)C(F)(F)F + [H]	4.439
methoxy	COCCC(C)C(F)(F)F	[CH2]C(CCOC)C(F)(F)F + [H]	4.449
acetamido	CC(=O)NCCC(C)C(F)(F)F	[CH2]C(CCNC(C)=O)C(F)(F)F + [H]	4.453
dimethylamino	CC(CCN(C)C)C(F)(F)F	[CH2]C(CCN(C)C)C(F)(F)F + [H]	4.456
isopropyl	CC(C)CCC(C)C(F)(F)F	[CH2]C(CCC(C)C)C(F)(F)F + [H]	4.444
acetyl	CC(=O)CCC(C)C(F)(F)F	[CH2]C(CCC(C)=O)C(F)(F)F + [H]	4.459
bromo	CC(CCBr)C(F)(F)F	[CH2]C(CCBr)C(F)(F)F + [H]	4.454

substituent	molecule	product	bond dissociation enthalpy (eV)
bromo	NCc1cccc2cc(Br)[nH]c12	NCc1cccc2[c]c(Br)[nH]c12 + [H]	5.238
trifluoromethyl	NCc1cccc2cc(C(F)(F)F)[nH]c12	NCc1cccc2[c]c(C(F)(F)F)[nH]c12 + [H]	5.234
dimethylamino	CN(C)c1cc2cccc(CN)c2[nH]1	CN(C)c1[c]c2cccc(CN)c2[nH]1 + [H]	5.192
nitro	NCc1cccc2cc([N+](=O)[O-])[nH]c12	NCc1cccc2[c]c([N+](=O)[O-])[nH]c12 + [H]	5.278
ethyl	CCc1cc2cccc(CN)c2[nH]1	CCc1[c]c2cccc(CN)c2[nH]1 + [H]	5.179
phenyl	NCc1cccc2cc(-c3ccccc3)[nH]c12	NCc1cccc2[c]c(-c3ccccc3)[nH]c12 + [H]	5.171
methoxycarbonyl	COC(=O)c1cc2cccc(CN)c2[nH]1	COC(=O)c1[c]c2cccc(CN)c2[nH]1 + [H]	5.220
hydroxymethyl	NCc1cccc2cc(CO)[nH]c12	NCc1cccc2[c]c(CO)[nH]c12 + [H]	5.189
acetoxy	CC(=O)Oc1cc2cccc(CN)c2[nH]1	CC(=O)Oc1[c]c2cccc(CN)c2[nH]1 + [H]	5.238
tert-butyl	CC(C)(C)c1cc2cccc(CN)c2[nH]1	CC(C)(C)c1[c]c2cccc(CN)c2[nH]1 + [H]	5.167
carboxy	NCc1cccc2cc(C(=O)O)[nH]c12	NCc1cccc2[c]c(C(=O)O)[nH]c12 + [H]	5.227
cyclopropyl	NCc1cccc2cc(C3CC3)[nH]c12	NCc1cccc2[c]c(C3CC3)[nH]c12 + [H]	5.181